Conformers (computed, isolated molecules, atoms numbered as in the SMILES, hydrogens last, ±0.004 eV):

**CCC#CCc1ccncc1**

conformer: shape, energy above the lowest (eV)
- 1: C4-C5-C6-C7 -90°, 0.000
- 2: C4-C5-C6-C7 -90°, 0.001
- 3: C4-C5-C6-C7 -90°, 0.002
- 4: C4-C5-C6-C7 -89°, 0.003

**O=S(=O)(NCO)c1cccc(CO)c1**

- 1: O1-S2-N4-C5 -24°; S2-N4-C5-O6 72°; N4-C5-O6-H18 -63°; O1-S2-C7-C8 12°; C10-C11-C12-O13 44°; hydrogen bond O6-H···O1 2.15 Å, 0.000
- 2: O1-S2-N4-C5 -157°; S2-N4-C5-O6 73°; N4-C5-O6-H18 -63°; O1-S2-C7-C8 -40°; C10-C11-C12-O13 -8°; hydrogen bond O6-H···O3 2.15 Å, 0.015
- 3: O1-S2-N4-C5 -24°; S2-N4-C5-O6 73°; N4-C5-O6-H18 -63°; O1-S2-C7-C8 13°; C10-C11-C12-O13 15°; hydrogen bond O6-H···O1 2.14 Å, 0.018
- 4: O1-S2-N4-C5 -155°; S2-N4-C5-O6 73°; N4-C5-O6-H18 -64°; O1-S2-C7-C8 -31°; C10-C11-C12-O13 -152°; hydrogen bond O6-H···O3 2.16 Å, 0.023

**COc1ccc(CCCO)cc1**

- 1: C1-O2-C3-C4 178°; C5-C6-C7-C8 76°; C6-C7-C8-C9 61°; C7-C8-C9-O10 61°; C8-C9-O10-H24 180°, 0.000
- 2: C1-O2-C3-C4 0°; C5-C6-C7-C8 -80°; C6-C7-C8-C9 -60°; C7-C8-C9-O10 -60°; C8-C9-O10-H24 179°, 0.002
- 3: C1-O2-C3-C4 180°; C5-C6-C7-C8 -94°; C6-C7-C8-C9 62°; C7-C8-C9-O10 58°; C8-C9-O10-H24 65°, 0.014
- 4: C1-O2-C3-C4 1°; C5-C6-C7-C8 -71°; C6-C7-C8-C9 -60°; C7-C8-C9-O10 79°; C8-C9-O10-H24 -61°, 0.019
- 5: C1-O2-C3-C4 -179°; C5-C6-C7-C8 92°; C6-C7-C8-C9 179°; C7-C8-C9-O10 -64°; C8-C9-O10-H24 179°, 0.031

**CC#Cc1ccc(B(O)O)[nH]1**

- 1: C6-C7-B8-O9 180°; C7-B8-O9-H17 180°; C7-B8-O10-H18 0°, 0.000
- 2: C6-C7-B8-O9 -180°; C7-B8-O9-H17 180°; C7-B8-O10-H18 -180°, 0.137
- 3: C6-C7-B8-O9 179°; C7-B8-O9-H17 0°; C7-B8-O10-H18 180°, 0.157